**Bond strengths of CCOc1cccc2c1CC(N(C)C)C(NO)C2, calculated (gas phase, 298.15 K, machine-learned potential, ±0.7 kcal/mol)**

bond: radicals formed, bond dissociation enthalpy (kcal/mol)
- C-H: CCOc1[c]ccc2c1CC(N(C)C)C(NO)C2 + hydrogen atom ([H]), 112.0
- C-H: CCOc1cc[c]c2c1CC(N(C)C)C(NO)C2 + hydrogen atom ([H]), 110.9
- C-H: CCOc1c[c]cc2c1CC(N(C)C)C(NO)C2 + hydrogen atom ([H]), 109.7
- C-H: [CH2]COc1cccc2c1CC(N(C)C)C(NO)C2 + hydrogen atom ([H]), 100.8
- C-O: CC[O] + CN(C)C1Cc2[c]cccc2CC1NO, 100.0
- C-H: C[CH]Oc1cccc2c1CC(N(C)C)C(NO)C2 + hydrogen atom ([H]), 94.8
- C-H: CCOc1cccc2c1CC(N(C)C)[C](NO)C2 + hydrogen atom ([H]), 93.1
- C-H: [CH2]N(C)C1Cc2c(cccc2OCC)CC1NO + hydrogen atom ([H]), 91.7
- C-H: CCOc1cccc2c1C[C](N(C)C)C(NO)C2 + hydrogen atom ([H]), 88.8
- C-C: methyl radical ([CH3]) + [CH2]Oc1cccc2c1CC(N(C)C)C(NO)C2, 87.7
- C-H: CCOc1cccc2c1CC(N(C)C)C(NO)[CH]2 + hydrogen atom ([H]), 84.8
- C-H: CCOc1cccc2c1[CH]C(N(C)C)C(NO)C2 + hydrogen atom ([H]), 84.3
- N-H: CCOc1cccc2c1CC(N(C)C)C([N]O)C2 + hydrogen atom ([H]), 81.5
- C-N: CCOc1cccc2c1C[CH]C(NO)C2 + C[N]C, 76.2
- O-H: CCOc1cccc2c1CC(N(C)C)C(N[O])C2 + hydrogen atom ([H]), 73.9
- C-N: CCOc1cccc2c1CC([N]C)C(NO)C2 + methyl radical ([CH3]), 73.9
- C-N: CCOc1cccc2c1CC(N(C)C)[CH]C2 + [NH]O, 69.2
- C-O: ethyl radical ([CH2]C) + CN(C)C1Cc2c([O])cccc2CC1NO, 62.2
- N-O: CCOc1cccc2c1CC(N(C)C)C([NH])C2 + hydroxyl radical ([OH]), 61.0